## Conformers of C[C@H]1[C@H](O)[C@](CO)(C(=O)C=O)N[C@]2(C(C)(C)C)CC[C@@]12C=O (calculated, gas phase, atoms numbered as in the SMILES, hydrogens last, from a machine-learned potential, ±0.4 kJ/mol)

{"conformer": "1", "shape": "C2-C3-O4-H28 -72°; C3-C5-C6-O7 149°; C5-C6-O7-H31 66°; C3-C5-C8-O9 15°; C5-C8-C10-O11 -45°; hydrogen bond O4-H···O9 1.97 Å; hydrogen bond O7-H···O11 1.91 Å; hydrogen bond N12-H···O7 2.09 Å", "delta_e_kj_per_mol": 0.00}
{"conformer": "2", "shape": "C2-C3-O4-H28 -65°; C3-C5-C6-O7 -76°; C5-C6-O7-H31 61°; C3-C5-C8-O9 9°; C5-C8-C10-O11 0°; hydrogen bond O4-H···O9 1.97 Å; hydrogen bond O7-H···O4 2.09 Å; hydrogen bond N12-H···O11 2.23 Å", "delta_e_kj_per_mol": 2.95}
{"conformer": "3", "shape": "C2-C3-O4-H28 -74°; C3-C5-C6-O7 172°; C5-C6-O7-H31 -51°; C3-C5-C8-O9 18°; C5-C8-C10-O11 7°; hydrogen bond O4-H···O9 1.95 Å; hydrogen bond N12-H···O11 2.08 Å", "delta_e_kj_per_mol": 13.34}
{"conformer": "4", "shape": "C2-C3-O4-H28 160°; C3-C5-C6-O7 166°; C5-C6-O7-H31 60°; C3-C5-C8-O9 -158°; C5-C8-C10-O11 82°; hydrogen bond N12-H···O7 2.19 Å", "delta_e_kj_per_mol": 27.80}
{"conformer": "5", "shape": "C2-C3-O4-H28 -36°; C3-C5-C6-O7 -36°; C5-C6-O7-H31 -74°; C3-C5-C8-O9 -137°; C5-C8-C10-O11 66°; hydrogen bond O4-H···O22 2.08 Å; hydrogen bond O7-H···O11 1.90 Å; hydrogen bond N12-H···O9 2.03 Å", "delta_e_kj_per_mol": 29.70}